# Bond lengths and angles, calculated (isolated molecules, atoms numbered as in the SMILES, hydrogens last)

## COC(=O)[C@H]1C[C@H](NCC2CCC2)S[C@@H](NC(C)=O)C1

bond: length (Å)
C1-O2: 1.432
O2-C3: 1.344
C3=O4: 1.205
C3-C5: 1.509
C5-C6: 1.522
C6-C7: 1.524
C7-N8: 1.456
N8-C9: 1.459
C9-C10: 1.509
C10-C11: 1.548
C11-C12: 1.545
C12-C13: 1.545
C7-S14: 1.811
S14-C15: 1.829
C15-N16: 1.437
N16-C17: 1.369
C17-C18: 1.508
C17=O19: 1.215
C15-C20: 1.519
C20-C5: 1.534
C13-C10: 1.544

angle: value (degrees)
C1-O2-C3: 114.5
O2-C3-O4: 123.2
O2-C3-C5: 111.2
O4-C3-C5: 125.6
C3-C5-C6: 110.4
C3-C5-C20: 108.5
C6-C5-C20: 112.5
C5-C6-C7: 112.2
C6-C7-N8: 111.4
C6-C7-S14: 111.4
N8-C7-S14: 109.3
C7-N8-C9: 113.9
N8-C9-C10: 110.0
C9-C10-C11: 118.2

## COC(=O)[C@H]1C[C@@H](NCC2CCC2)S[C@H](NC(C)=O)C1

bond: length (Å)
C1-O2: 1.432
O2-C3: 1.344
C3=O4: 1.205
C3-C5: 1.509
C5-C6: 1.532
C6-C7: 1.516
C7-N8: 1.435
N8-C9: 1.461
C9-C10: 1.514
C10-C11: 1.545
C11-C12: 1.543
C12-C13: 1.543
C7-S14: 1.854
S14-C15: 1.807
C15-N16: 1.458
N16-C17: 1.363
C17-C18: 1.508
C17=O19: 1.219
C15-C20: 1.524
C20-C5: 1.526
C13-C10: 1.553

angle: value (degrees)
C1-O2-C3: 114.4
O2-C3-O4: 123.2
O2-C3-C5: 111.7
O4-C3-C5: 125.0
C3-C5-C6: 109.3
C3-C5-C20: 111.5
C6-C5-C20: 112.6
C5-C6-C7: 111.9
C6-C7-N8: 110.8
C6-C7-S14: 110.4
N8-C7-S14: 111.0
C7-N8-C9: 116.2
N8-C9-C10: 113.1
C9-C10-C11: 116.2